Distorted molecules: calculated positions (Å) and forces (eV/Å, ±0.009); atoms in the order of the SMILES, hydrogens last

# C#CCOC(=O)OCN(C)C

Energy above the relaxed shape: 0.360 eV

atom,x (Å),y (Å),z (Å),Fx (eV/Å),Fy (eV/Å),Fz (eV/Å)
C1,-2.437,-1.257,3.796,-0.005,0.003,-0.004
C2,-1.598,-1.785,3.114,0.010,-0.011,0.001
C3,-0.588,-2.443,2.290,0.010,0.006,-0.007
O4,-0.480,-1.836,0.997,-0.006,0.006,0.000
C5,0.260,-0.717,0.977,0.014,0.005,0.028
O6,0.863,-0.263,1.915,-0.017,-0.011,-0.030
O7,0.218,-0.214,-0.245,-0.029,-0.023,0.028
C8,1.002,1.024,-0.411,0.045,0.029,-0.068
N9,0.847,1.522,-1.716,0.192,0.033,0.086
C10,1.384,0.648,-2.745,-0.022,-0.018,0.012
C11,-0.508,1.955,-2.017,3.642,4.571,0.389
H12,-3.174,-0.784,4.397,-0.001,0.002,0.005
H13,0.378,-2.419,2.788,-0.006,0.003,0.002
H14,-0.874,-3.471,2.090,-0.003,-0.005,-0.001
H15,2.041,0.773,-0.212,-0.010,-0.004,0.004
H16,0.639,1.735,0.326,-0.006,0.004,-0.003
H17,1.413,1.188,-3.690,-0.002,0.011,-0.012
H18,2.400,0.360,-2.483,0.001,-0.002,0.004
H19,0.786,-0.259,-2.880,0.017,-0.013,-0.011
H20,-0.855,2.629,-1.236,0.063,0.094,0.000
H21,-0.507,2.495,-2.962,0.066,0.106,0.001
H22,-1.124,1.218,-2.084,-3.953,-4.785,-0.423

Bond to hydrogen, length, relaxed length, force on H away from its neighbour:
C1–H12 1.062 1.062 0.004
C3–H13 1.087 1.087 -0.004
C3–H14 1.086 1.086 0.006
C8–H15 1.087 1.087 -0.008
C8–H16 1.086 1.086 0.003
C10–H17 1.089 1.089 0.016
C10–H18 1.088 1.088 0.002
C10–H19 1.095 1.095 0.003
C11–H20 1.088 1.088 0.038
C11–H21 1.088 1.088 0.052
C11–H22 0.963 1.095 6.221

# NC/C=C/C=C/CO

Energy above the relaxed shape: 0.270 eV

atom,x (Å),y (Å),z (Å),Fx (eV/Å),Fy (eV/Å),Fz (eV/Å)
N1,-1.038,3.244,1.657,1.021,-2.032,1.190
C2,-1.416,2.540,0.437,0.783,-0.794,0.088
C3,-0.326,1.562,0.036,0.879,2.702,0.496
C4,-0.507,0.284,-0.180,0.067,-1.878,0.076
C5,0.607,-0.615,-0.510,-2.232,-1.772,-0.455
C6,0.396,-1.940,-0.758,0.595,1.290,0.302
C7,1.497,-2.868,-1.116,0.780,-0.582,0.012
O8,1.617,-3.929,-0.147,-0.335,-0.502,-1.825
H9,-1.028,2.557,2.455,0.193,0.870,-1.186
H10,-1.716,3.897,1.935,-1.062,1.094,0.077
H11,-2.329,1.965,0.518,-0.503,-0.035,-0.018
H12,-1.519,3.269,-0.344,-0.183,0.414,-0.411
H13,0.704,2.004,-0.034,-1.037,-0.462,0.010
H14,-1.502,-0.169,-0.039,0.514,0.200,-0.206
H15,1.570,-0.225,-0.671,1.079,0.612,0.035
H16,-0.584,-2.386,-0.658,-0.115,0.074,0.046
H17,2.483,-2.349,-1.230,-0.854,-0.235,0.042
H18,1.277,-3.406,-2.045,0.088,0.241,0.102
H19,1.795,-3.540,0.676,0.324,0.796,1.624

Bond to hydrogen, length, relaxed length, force on H away from its neighbour:
N1–H9 1.053 1.011 -1.465
N1–H10 0.982 1.011 1.483
C2–H11 1.082 1.095 0.442
C2–H12 1.073 1.091 0.598
C3–H13 1.123 1.086 -1.134
C4–H14 1.102 1.086 -0.572
C5–H15 1.051 1.087 1.210
C6–H16 1.081 1.086 0.078
C7–H17 1.120 1.093 -0.865
C7–H18 1.096 1.089 -0.222
O8–H19 0.928 0.960 1.837

# C=C[C@@H](C)S/C=C\OC

Energy above the relaxed shape: 5.265 eV

atom,x (Å),y (Å),z (Å),Fx (eV/Å),Fy (eV/Å),Fz (eV/Å)
C1,1.255,1.582,-1.009,-5.122,0.207,0.868
C2,-0.148,1.681,-0.737,4.807,-0.990,2.247
C3,-0.755,1.095,0.551,-0.863,1.253,-2.476
C4,-1.656,2.237,1.322,5.042,-9.916,4.978
S5,-2.030,-0.067,-0.262,-0.779,2.018,3.013
C6,-1.048,-1.164,-1.005,-9.749,2.521,-7.462
C7,0.012,-1.678,-0.739,6.954,-7.574,-5.570
O8,0.549,-1.755,0.354,5.258,0.470,8.183
C9,1.766,-2.698,0.561,-8.922,0.112,7.232
H10,1.622,2.095,-1.865,0.600,0.005,-0.415
H11,1.827,0.949,-0.353,0.392,0.104,-0.078
H12,-0.839,2.243,-1.273,-0.749,0.999,-1.321
H13,0.081,0.591,1.085,-1.183,0.188,0.252
H14,-0.942,2.733,1.821,2.117,2.880,1.303
H15,-2.043,1.527,2.170,-0.407,1.673,-1.553
H16,-2.266,2.628,0.734,-5.289,3.609,-4.704
H17,-1.596,-1.423,-2.071,1.978,0.522,2.459
H18,0.525,-2.428,-1.501,-1.233,1.555,0.807
H19,2.186,-2.317,1.534,-0.834,-0.823,-0.561
H20,2.420,-2.416,-0.036,5.594,1.035,-6.505
H21,1.085,-3.592,0.695,2.386,0.153,-0.696

Bond to hydrogen, length, relaxed length, force on H away from its neighbour:
C1–H10 1.063 1.081 0.544
C1–H11 1.076 1.082 0.100
C2–H12 1.040 1.085 1.719
C3–H13 1.113 1.088 -0.853
C4–H14 1.002 1.090 3.582
C4–H15 1.172 1.088 -2.003
C4–H16 0.933 1.090 7.934
C6–H17 1.226 1.080 -3.132
C7–H18 1.186 1.085 -2.035
C9–H19 1.126 1.085 -1.074
C9–H20 0.929 1.091 8.430
C9–H21 1.132 1.091 -1.639

# O=C=CO

Energy above the relaxed shape: 0.559 eV

atom,x (Å),y (Å),z (Å),Fx (eV/Å),Fy (eV/Å),Fz (eV/Å)
O1,1.200,1.863,-0.356,0.027,0.040,0.000
C2,0.654,0.838,-0.284,0.017,-0.296,-0.098
C3,0.045,-0.333,-0.214,1.442,-3.110,-1.499
O4,-1.236,-0.412,0.317,0.234,-0.040,-0.186
H5,0.600,-1.366,-0.761,-1.746,3.434,1.750
H6,-1.170,-0.761,1.207,0.027,-0.027,0.032

Bond to hydrogen, length, relaxed length, force on H away from its neighbour:
C3–H5 1.294 1.079 -4.230
O4–H6 0.958 0.958 0.041